A distorted molecule: calculated positions (Å), displacements from the relaxed shape (Å), forces (eV/Å, ±0.009) and work on the way back, half of force times distance (eV); atoms in the order of the SMILES, hydrogens last

O[C@H]([C@@H](O)CF)[C@H]1CO1

O1: at (0.262, -1.617, 0.136); moved by (-0.025, -0.037, 0.003); force (0.004, 1.624, -0.126); work (0.030)
C2: at (0.200, -0.217, 0.521); moved by (0.005, 0.025, -0.046); force (-0.495, -1.523, 2.804); work (0.085)
C3: at (-1.062, 0.437, 0.016); moved by (0.001, 0.029, 0.030); force (0.337, -1.383, -1.754); work (0.046)
O4: at (-1.127, 0.168, -1.387); moved by (0.011, 0.024, 0.019); force (0.495, 0.344, -1.065); work (0.003)
C5: at (-2.336, -0.150, 0.562); moved by (-0.006, 0.013, -0.017); force (-0.163, 0.119, 0.774); work (0.005)
F6: at (-2.377, 0.203, 1.928); moved by (0.008, 0.020, 0.007); force (-0.185, -0.283, -0.604); work (0.006)
C7: at (1.407, 0.584, 0.203); moved by (0.004, 0.006, 0.023); force (0.302, -2.011, -2.240); work (0.031)
C8: at (2.591, -0.031, -0.423); moved by (0.001, -0.013, -0.007); force (0.007, 2.360, 0.241); work (0.016)
O9: at (1.631, 0.699, -1.233); moved by (-0.009, 0.015, 0.005); force (0.383, -0.166, 0.288); work (0.002)
H10: at (-0.081, -1.596, -0.766); moved by (0.004, 0.004, -0.011); force (-0.009, -0.246, -0.076); work (0.000)
H11: at (0.107, -0.235, 1.645); moved by (-0.016, 0.016, -0.012); force (0.209, -0.028, -0.880); work (-0.003)
H12: at (-1.029, 1.478, 0.190); moved by (0.011, -0.007, 0.006); force (-0.036, 1.263, 0.365); work (0.004)
H13: at (-0.300, 0.456, -1.859); moved by (0.011, 0.008, -0.058); force (-1.023, -0.268, 1.075); work (0.038)
H14: at (-2.370, -1.238, 0.476); moved by (-0.031, 0.011, -0.029); force (0.193, 0.147, 0.122); work (0.004)
H15: at (-3.217, 0.262, 0.063); moved by (-0.017, 0.009, -0.014); force (0.250, 0.112, 0.130); work (0.003)
H16: at (1.495, 1.491, 0.686); moved by (-0.008, -0.032, -0.018); force (0.244, 1.761, 1.107); work (0.039)
H17: at (3.547, 0.516, -0.334); moved by (0.005, 0.031, -0.017); force (-0.570, -0.583, -0.019); work (0.010)
H18: at (2.600, -1.065, -0.584); moved by (-0.007, 0.023, -0.020); force (0.056, -1.238, -0.143); work (0.013)

Sum of the work: 0.332 eV. Energy above the relaxed shape: 0.330 eV